Bonds broken and formed, computed (isolated molecules, 298.15 K, bond dissociation enthalpies in kJ/mol, ±3 kJ/mol)

CN(C)c1ccc2nc(C3CC3)[nH]c2c1 + [H][H] → c1ccc2[nH]c(C3CC3)nc2c1 + CNC
Broken: C-N in CN(C)c1ccc2nc(C3CC3)[nH]c2c1 390.0, H-H in [H][H] 435.4
Formed: C-H in c1ccc2[nH]c(C3CC3)nc2c1 467.0, N-H in CNC 392.6
ΔH = 825.4 - 859.6 = -34.2 kJ/mol